Tautomeric equilibria (calculated, gas phase, 298.15 K, ±0.02 eV):

| tautomer A | tautomer B | ΔH (A to B) (eV) | ΔG (A to B) (eV) | B at equilibrium (%) |
| --- | --- | --- | --- | --- |
| N#CC1CCN(CN)C(=O)C1 | N#CC1C=C(O)N(CN)CC1 | 0.876 | 0.913 | <1 |
| N#CC1CCN(Cc2ccccc2)C(=O)C1 | N#CC1C=C(O)N(Cc2ccccc2)CC1 | 0.990 | 0.994 | <1 |
| N#CC1CCN(Cl)C(=O)C1 | N#CC1C=C(O)N(Cl)CC1 | 0.801 | 0.811 | <1 |
| N#CC1CCN(F)C(=O)C1 | N#CC1C=C(O)N(F)CC1 | 0.620 | 0.616 | <1 |
| N#CC1CCN([N+](=O)[O-])C(=O)C1 | N#CC1C=C(O)N([N+](=O)[O-])CC1 | 0.521 | 0.542 | <1 |
| N#CC1CCNC(=O)C1 | N#CC1C=C(O)NCC1 | 0.858 | 0.857 | <1 |
| N#CC1CCNC(=O)C1 | N#CC1CCN=C(O)C1 | 0.386 | 0.394 | <1 |
| N#CN1CCC(C(N)=O)CC1=O | N#CN1CCC(C(N)=O)C=C1O | 0.730 | 0.735 | <1 |
| N#CN1CCC(C(N)=O)CC1=O | N#CN1CCC(C(=N)O)CC1=O | 0.526 | 0.550 | <1 |
| N#CN1CCC(C(N)=O)CC1=O | N#CN1CCC(=C(N)O)C=C1O | 1.565 | 1.576 | <1 |
| N#CN1CCC(C(N)=O)CC1=O | N#CN1CCC(C(=N)O)C=C1O | 1.238 | 1.259 | <1 |
| N#CN1CCC(C2CC2)CC1=O | N#CN1CCC(C2CC2)C=C1O | 0.837 | 0.827 | <1 |